Computed positions (Å), a relaxed molecule. Atoms in no particular order

atom x y z
C1 -0.852 0.508 -0.696
C2 2.414 -1.110 -0.844
C3 -1.361 1.887 -0.269
C4 1.243 -3.253 0.475
H5 -0.898 0.351 -1.771
H6 1.314 1.370 1.720
H7 0.804 -4.101 0.980
C8 0.376 1.049 1.267
F9 3.013 -4.618 -0.246
O10 -3.450 1.635 -1.366
C11 1.218 -0.908 -0.158
H12 3.959 -2.516 -1.414
H13 -3.170 1.223 0.652
C14 -2.861 1.947 -0.111
C15 -0.621 2.200 1.057
C16 0.645 -2.000 0.499
H17 -0.103 3.156 0.987
H18 -3.166 2.944 0.223
H19 -1.077 2.618 -1.028
H20 1.194 1.133 -0.714
H21 -0.285 -1.876 1.038
C22 2.429 -3.406 -0.219
C23 3.032 -2.357 -0.882
H24 -4.403 1.657 -1.270
H25 -1.461 -0.271 -0.225
C26 0.569 0.448 -0.131
H27 2.874 -0.277 -1.360
H28 -0.056 0.287 1.919
H29 -1.319 2.279 1.892

SMILES: OC[C@H]1CC[C@@H](c2ccc(F)cc2)C1